**Computed proton affinities of O=S(=O)(O)CCCl (gas phase, 298.15 K, machine-learned potential, ±0.4 kcal/mol)**

ion formed,atom,proton affinity (kcal/mol)
O=S(O)(=[OH+])CCCl,O,182.6
O=S(=O)([OH2+])CCCl,O,168.5